Calculated positions (Å), relaxed molecules. Atoms in the order of the SMILES, hydrogens last

C1: at (2.430, -3.533, -0.969)
O2: at (1.753, -2.280, -1.132)
C3: at (1.834, -1.476, -0.083)
O4: at (2.421, -1.717, 0.942)
C5: at (1.091, -0.151, -0.308)
O6: at (0.671, 0.148, -1.396)
C7: at (0.982, 0.723, 0.912)
C8: at (0.088, 1.920, 0.657)
C9: at (-1.350, 1.494, 0.445)
O10: at (-1.762, 0.389, 0.706)
S11: at (-2.384, 2.776, -0.191)
C12: at (-3.938, 1.873, -0.237)
H13: at (2.034, -4.064, -0.108)
H14: at (2.243, -4.083, -1.883)
H15: at (3.495, -3.366, -0.829)
H16: at (1.990, 1.033, 1.192)
H17: at (0.613, 0.115, 1.737)
H18: at (0.109, 2.600, 1.510)
H19: at (0.417, 2.481, -0.216)
H20: at (-4.689, 2.566, -0.604)
H21: at (-4.199, 1.528, 0.759)
H22: at (-3.850, 1.024, -0.907)

SMILES: COC(=O)C(=O)CCC(=O)SC


O1: at (-0.294, -1.548, -0.750)
C2: at (0.537, -0.445, -0.765)
Br3: at (1.074, 0.009, -2.617)
C4: at (-0.202, 0.728, -0.174)
C5: at (-0.604, 0.484, 1.267)
Cl6: at (0.834, 0.322, 2.321)
H7: at (0.202, -2.319, -1.034)
H8: at (1.488, -0.629, -0.271)
H9: at (-1.105, 0.895, -0.764)
H10: at (0.421, 1.619, -0.245)
H11: at (-1.177, 1.320, 1.655)
H12: at (-1.174, -0.434, 1.372)

SMILES: O[C@@H](Br)CCCl